Bonds broken and formed, computed (isolated molecules, 298.15 K, bond dissociation enthalpies in kcal/mol, ±0.4 kcal/mol):

CC#CC(Cl)CO + hydrogen, [H][H] -> CC#CC(C)Cl + water, O: ΔH -20.5 kcal/mol
  broken: C-O in CC#CC(Cl)CO 96.1, H-H in hydrogen, [H][H] 104.1
  formed: C-H in CC#CC(C)Cl 102.1, O-H in water, O 118.6